## Conformers of O=[N+]([O-])C1=C[C@H](OC(F)(F)F)C1, computed (gas phase, atoms numbered as in the SMILES, hydrogens last, from a machine-learned potential, ±0.004 eV)

conformer: shape, ΔE (eV)
1: O1-N2-C4-C5 3°; C5-C6-O7-C8 173°; C6-O7-C8-F9 58°, 0.000
2: O1-N2-C4-C5 3°; C5-C6-O7-C8 -30°; C6-O7-C8-F9 -175°, 0.067